Binding of pairs of molecules (computed, gas phase, best geometry found, against the relaxed molecules far apart, machine-learned potential, ±0.4 kJ/mol)

pair: interaction energy (kJ/mol) | closest contact
O=C1OC[C@@H]1F with fluoroform, FC(F)F: -18 | O···H 2.41 Å
N[C@@H]1N[C@@H]1S with chloromethane, CCl: -21 | N···H 2.36 Å
methoxide, C[O-] with acetone, CC(C)=O: -84 | O···H 2.00 Å
hydrogen sulfide, S with hydroxylamine, NO: -20 | H···H 2.18 Å
benzene, c1ccccc1 with dimethyl ether, COC: -11 | H···O 2.57 Å
C#CC[SiH2]OC with chloromethane, CCl: -15 | O···H 2.39 Å
NC(=O)/C=N/O with bromomethane, CBr: -24 | O···H 2.25 Å
methyl formate, COC=O with dimethyl sulfoxide, CS(C)=O: -27 | H···O 2.24 Å
ethane, CC with nitrogen, N#N: -3 | H···N 3.04 Å
C=C(C)[C@@H](C)N with acetamide, CC(N)=O: -37 | N···H 2.02 Å
dimethyl ether, COC with urea, NC(N)=O: -32 | O···H 2.09 Å
NC(=O)CO with ethane, CC: -10 | H···H 2.52 Å